**Computed enthalpies of isomers of C18H32N4O2 (gas phase, 298.15 K, from a machine-learned potential, ±1.4 kJ/mol)**

isomer	ΔH relative to the lowest isomer listed (kJ/mol)
O=C(NC1C[C@H]2CCCC[C@@H]2C1)N[C@H]1CCN[C@@H]1O[C@H]1CCCN1	11.4
O=C(NC1C[C@H]2CCCC[C@@H]2C1)N[C@@H]1CCN[C@H]1O[C@@H]1CCCN1	15.8
O=C(NC1C[C@H]2CCCC[C@@H]2C1)N[C@@H]1CCN[C@@H]1O[C@H]1CCCN1	10.7
O=C(NC1C[C@H]2CCCC[C@@H]2C1)N[C@@H]1CCN[C@H]1O[C@H]1CCCN1	0.0